Isomers (computed, isolated molecules, 298.15 K, machine-learned potential, ±1 kJ/mol)

**C11H18BrClN2O**

isomer: relative enthalpy (kJ/mol)
C[C@H]1C[C@@H]2[C@H]1C[C@H](N)C[C@@](Cl)(C(N)=O)[C@@H]2Br: 18.1
C[C@H]1C[C@H]2[C@@H]1C[C@H](N)C[C@](Cl)(C(N)=O)[C@H]2Br: 19.4
C[C@H]1C[C@@H]2[C@H]1C[C@H](N)C[C@](Cl)(C(N)=O)[C@@H]2Br: 18.6
C[C@H]1C[C@@H]2[C@H]1C[C@H](N)C[C@](Cl)(C(N)=O)[C@H]2Br: 0.0

**C10H16O2**

CC[C@H]1C=CCC[C@@H]1CC(=O)O: 0.0
CC[C@H]1C=CCC[C@H]1CC(=O)O: 2.5